Computed effects of one substituent (gas phase, 298.15 K, from a machine-learned potential, ±2 kJ/mol)

Addition of hydrogen cyanide to the carbonyl group with C#N

substituent,molecule,product,reaction enthalpy (kJ/mol)
aminomethyl,NCCC(=O)c1cccc(CO)c1,N#CC(O)(CCN)c1cccc(CO)c1,-47
methoxycarbonyl,COC(=O)CC(=O)c1cccc(CO)c1,COC(=O)CC(O)(C#N)c1cccc(CO)c1,-46
cyclopropyl,O=C(CC1CC1)c1cccc(CO)c1,N#CC(O)(CC1CC1)c1cccc(CO)c1,-42
cyano,N#CCC(=O)c1cccc(CO)c1,N#CCC(O)(C#N)c1cccc(CO)c1,-32
tert-butyl,CC(C)(C)CC(=O)c1cccc(CO)c1,CC(C)(C)CC(O)(C#N)c1cccc(CO)c1,-27

Bond dissociation enthalpy

substituent,molecule,product,bond dissociation enthalpy (kJ/mol)
amino,NCOC(=O)C(N)Br,[NH]C(Br)C(=O)OCN + [H],438
vinyl,C=CCOC(=O)C(N)Br,C=CCOC(=O)C([NH])Br + [H],438
ethynyl,C#CCOC(=O)C(N)Br,C#CCOC(=O)C([NH])Br + [H],438
bromo,NC(Br)C(=O)OCBr,[NH]C(Br)C(=O)OCBr + [H],439
nitro,NC(Br)C(=O)OC[N+](=O)[O-],[NH]C(Br)C(=O)OC[N+](=O)[O-] + [H],440

Proton affinity

substituent,molecule,product,proton affinity (kJ/mol)
formyl,CC(=O)NCC=O,CC(=[OH+])NCC=O,884
chloromethyl,CC(=O)NCCCl,CC(=[OH+])NCCCl,886
silyl,CC(=O)NC[SiH3],CC(=[OH+])NC[SiH3],898
acetyl,CC(=O)CNC(C)=O,CC(=O)CNC(C)=[OH+],899
4-aminophenyl,CC(=O)NCc1ccc(N)cc1,CC(=[OH+])NCc1ccc(N)cc1,930